Conformers, calculated (isolated molecules, atoms numbered as in the SMILES, hydrogens last, from a machine-learned potential, ±0.1 kcal/mol):

**CSCC(=O)c1cccs1**

conformer,shape,ΔE (kcal/mol)
1,C1-S2-C3-C4 64°; S2-C3-C4-O5 -98°; C3-C4-C6-C7 0°,0.00
2,C1-S2-C3-C4 -67°; S2-C3-C4-O5 95°; C3-C4-C6-C7 177°,0.63
3,C1-S2-C3-C4 68°; S2-C3-C4-O5 -4°; C3-C4-C6-C7 0°,1.90
4,C1-S2-C3-C4 171°; S2-C3-C4-O5 -112°; C3-C4-C6-C7 0°,2.46
5,C1-S2-C3-C4 68°; S2-C3-C4-O5 -3°; C3-C4-C6-C7 -179°,2.59

**C[Si](C)(C)C(=O)CC#N**

conformer,shape,ΔE (kcal/mol)
1,C1-Si2-C5-O6 144°; Si2-C5-C7-C8 -43°,0.00
2,C1-Si2-C5-O6 -136°; Si2-C5-C7-C8 -66°,1.27
3,C1-Si2-C5-O6 -144°; Si2-C5-C7-C8 174°,1.86

**C[Si](C)(C)C(=O)CC=O**

conformer,shape,ΔE (kcal/mol)
1,C1-Si2-C5-O6 -69°; Si2-C5-C7-C8 -61°; C5-C7-C8-O9 7°,0.00
2,C1-Si2-C5-O6 -124°; Si2-C5-C7-C8 -98°; C5-C7-C8-O9 113°,0.26
3,C1-Si2-C5-O6 -8°; Si2-C5-C7-C8 176°; C5-C7-C8-O9 -123°,1.17

**C[Si](C)(C)C(=O)CN**

conformer,shape,ΔE (kcal/mol)
1,C1-Si2-C5-O6 59°; Si2-C5-C7-N8 -180°; C5-C7-N8-H20 57°,0.00
2,C1-Si2-C5-O6 -80°; Si2-C5-C7-N8 -170°; C5-C7-N8-H20 -18°; hydrogen bond N8-H···O6 2.17 Å,0.36
3,C1-Si2-C5-O6 -99°; Si2-C5-C7-N8 -169°; C5-C7-N8-H20 -20°; hydrogen bond N8-H···O6 2.17 Å,0.42
4,C1-Si2-C5-O6 -140°; Si2-C5-C7-N8 41°; C5-C7-N8-H20 -165°,0.68

**C[Si](C)(C)C(=O)C[N+](=O)[O-]**

conformer,shape,ΔE (kcal/mol)
1,C1-Si2-C5-O6 -100°; Si2-C5-C7-N8 10°; C5-C7-N8-O9 -75°,0.00
2,C1-Si2-C5-O6 -40°; Si2-C5-C7-N8 176°; C5-C7-N8-O9 90°,1.33

**C[Si](C)(C)CC(=O)F**

conformer,shape,ΔE (kcal/mol)
1,C1-Si2-C5-C6 -63°; Si2-C5-C6-O7 89°,0.00
2,C1-Si2-C5-C6 179°; Si2-C5-C6-O7 -91°,0.00